Distorted molecules, calculated positions (Å) and forces (eV/Å, ±0.009). Atoms in the order of the SMILES, hydrogens last

# C=C[C@@H](OC(=O)CC=O)c1ccc(Cl)cc1

Energy above the relaxed shape: 5.437 eV

Positions:
C1 -1.107 0.583 3.141
C2 -0.843 -0.691 2.357
C3 -0.636 -0.557 0.679
O4 -0.987 0.831 0.341
C5 -1.391 0.945 -0.818
O6 -1.820 0.008 -1.450
C7 -1.491 2.423 -1.214
C8 -2.478 2.664 -2.495
O9 -3.233 3.540 -2.422
C10 0.712 -1.030 0.278
C11 0.783 -1.750 -0.852
C12 1.901 -2.425 -1.227
C13 3.098 -1.899 -0.744
Cl14 4.560 -2.272 -1.305
C15 2.891 -0.837 0.344
C16 1.759 -0.451 0.882
H17 -1.215 0.193 4.289
H18 -1.247 1.452 2.732
H19 -0.689 -1.623 2.748
H20 -1.453 -1.196 0.392
H21 -2.127 2.899 -0.380
H22 -0.576 2.755 -1.398
H23 -2.164 2.038 -3.332
H24 -0.272 -2.244 -1.294
H25 1.964 -3.034 -2.074
H26 3.915 -0.661 0.885
H27 1.836 0.198 1.756

Forces:
C1 1.578 -12.686 2.463
C2 -0.460 8.919 -1.817
C3 -2.063 -0.712 5.050
O4 3.485 -1.496 5.465
C5 -3.034 1.376 -4.571
O6 0.037 -0.079 -1.501
C7 -6.728 -2.027 0.439
C8 5.046 -2.413 2.342
O9 -2.912 2.319 -0.626
C10 -4.623 2.533 -0.117
C11 -4.714 -4.283 -1.394
C12 2.925 1.573 -0.623
C13 -4.706 3.175 3.522
Cl14 2.856 -0.803 -0.838
C15 8.043 -3.263 -1.376
C16 1.142 0.767 1.526
H17 0.105 2.043 -2.778
H18 -0.736 4.726 -1.957
H19 0.260 -2.077 1.173
H20 0.050 -0.083 -0.851
H21 1.703 -0.226 -1.010
H22 3.775 2.027 -0.504
H23 -0.757 -0.080 -0.672
H24 2.818 1.876 1.133
H25 -0.301 -1.184 -0.948
H26 -1.951 0.321 -1.200
H27 -0.839 -0.244 -0.330

# N#Cc1ccc([C@@H](Cl)CBr)cc1

Energy above the relaxed shape: 4.598 eV

Positions:
N1 -2.777 3.741 -1.466
C2 -2.095 2.849 -1.292
C3 -1.303 1.771 -0.913
C4 -0.064 1.524 -1.163
C5 0.745 0.419 -0.731
C6 0.074 -0.576 -0.088
C7 1.042 -1.707 0.468
Cl8 1.699 -2.506 -0.957
C9 1.777 -1.452 1.567
Br10 1.023 -0.767 3.012
C11 -1.214 -0.603 0.042
C12 -1.997 0.569 -0.303
H13 0.495 2.452 -1.519
H14 1.663 0.418 -0.866
H15 0.137 -2.577 0.969
H16 2.630 -0.587 1.166
H17 2.502 -2.356 1.727
H18 -1.855 -1.356 0.571
H19 -3.006 0.712 0.006

Forces:
N1 -1.632 2.076 -0.649
C2 1.110 -0.661 0.559
C3 -5.737 -5.223 2.433
C4 7.835 2.069 -1.193
C5 -9.945 2.286 0.374
C6 6.799 -2.185 0.423
C7 -10.110 -3.479 -3.418
Cl8 0.861 -0.096 0.365
C9 10.569 1.178 -0.294
Br10 -1.799 0.995 2.858
C11 -8.077 1.964 1.116
C12 2.615 1.058 -0.538
H13 -0.358 -1.536 -0.074
H14 8.291 0.042 -1.265
H15 2.293 2.050 -1.645
H16 -1.876 -2.013 1.203
H17 -1.463 1.508 0.340
H18 1.287 0.373 -0.563
H19 -0.663 -0.406 -0.031

# C=C/C=C(\C(=O)C1CC1)c1ccc(OC)cc1

Energy above the relaxed shape: 7.875 eV

Positions:
C1 -2.176 4.261 1.388
C2 -1.308 3.487 0.566
C3 -1.298 2.107 0.747
C4 -0.371 1.272 0.048
C5 0.444 1.690 -0.891
O6 0.046 2.447 -1.796
C7 1.838 1.188 -0.927
C8 2.814 2.051 -1.590
C9 2.430 1.003 -2.326
C10 -0.554 -0.356 0.527
C11 -0.583 -0.664 1.786
C12 -0.639 -2.147 1.946
C13 -0.553 -2.916 1.032
O14 -0.643 -4.158 1.339
C15 -0.447 -5.083 0.311
C16 -0.397 -2.526 -0.387
C17 -0.358 -1.120 -0.627
H18 -2.191 5.330 1.189
H19 -2.865 3.996 2.160
H20 -0.700 3.939 -0.267
H21 -1.931 1.801 1.501
H22 1.874 0.415 -0.181
H23 3.887 1.923 -0.959
H24 2.488 3.032 -1.698
H25 3.100 0.119 -2.358
H26 1.766 1.383 -3.320
H27 -0.557 0.016 2.568
H28 -0.759 -2.186 3.089
H29 -1.257 -5.216 -0.374
H30 0.443 -5.006 -0.333
H31 -0.561 -6.232 0.871
H32 -0.367 -3.057 -1.103
H33 -0.256 -0.796 -1.679

Forces:
C1 2.348 0.275 -2.752
C2 -2.009 3.235 1.151
C3 3.721 -1.356 -3.049
C4 -7.964 -3.621 8.778
C5 3.936 2.305 -6.266
O6 0.205 0.222 0.298
C7 -3.040 -0.891 -0.215
C8 6.920 2.855 6.703
C9 -2.884 -3.628 -5.653
C10 2.417 7.585 -5.849
C11 -0.388 -5.033 0.062
C12 -0.922 13.052 12.939
C13 0.986 -5.118 -11.493
O14 0.083 -4.962 0.087
C15 -0.451 -4.777 1.495
C16 -0.526 9.810 10.094
C17 -0.654 -4.316 0.554
H18 0.060 -0.062 0.040
H19 -0.041 -0.997 0.250
H20 -0.844 -0.302 1.260
H21 -1.062 -1.397 1.356
H22 1.496 -0.110 0.124
H23 -2.637 0.846 -2.060
H24 -0.328 1.447 -0.603
H25 -0.679 0.774 -0.595
H26 1.559 -1.855 2.864
H27 -0.086 0.898 1.302
H28 0.208 -1.855 -1.971
H29 -0.982 0.803 -0.444
H30 0.153 0.176 0.937
H31 1.038 3.295 -1.453
H32 0.488 -7.621 -8.949
H33 -0.118 0.328 1.059

# N#CCC(=C=O)CCF

Energy above the relaxed shape: 0.946 eV

Positions:
N1 0.712 2.388 2.120
C2 0.554 1.245 1.818
C3 0.292 -0.068 1.539
C4 0.608 -0.410 0.125
C5 1.609 -1.247 -0.205
O6 2.402 -1.988 -0.434
C7 0.053 0.347 -1.073
C8 -1.410 -0.090 -1.341
F9 -2.283 0.012 -0.223
H10 0.915 -0.786 2.215
H11 -0.756 -0.319 1.704
H12 -0.025 1.392 -0.690
H13 0.606 0.242 -1.903
H14 -1.467 -1.170 -1.649
H15 -1.867 0.526 -2.114

Forces:
N1 -0.373 -3.421 -1.074
C2 0.947 6.983 2.222
C3 0.266 -5.011 0.262
C4 1.877 -1.122 -2.251
C5 -5.423 4.633 2.586
O6 4.531 -4.114 -1.585
C7 -4.034 0.793 5.014
C8 -0.337 -1.074 -0.430
F9 1.181 0.159 -0.467
H10 -1.082 1.376 -0.923
H11 -0.077 0.204 0.302
H12 0.349 -0.306 -0.907
H13 1.926 -0.148 -2.945
H14 0.194 1.028 0.258
H15 0.057 0.022 -0.060